Molecules in contact (calculated, gas phase, best geometry found, against the relaxed molecules far apart, ±0.4 kJ/mol)

| pair | energy gained on contact (kJ/mol) | closest contact |
| --- | --- | --- |
| C1CO1 with FF | 8.1 | O···F 2.56 Å |
| c1ccccc1 with CC(C)C | 12.3 | C···H 2.87 Å |
| C/C=C/P with CS | 12.7 | H···H 2.60 Å |
| CCl with O=S=O | 15.3 | H···O 2.45 Å |
| C=C[SiH2]CCF with c1ccoc1 | 16.5 | F···H 2.44 Å |
| CS with Nc1ccccc1 | 18.6 | H···H 2.59 Å |

9
C1CO1 and FF, energy gained on contact 8.1 kJ/mol
C 0.385 -1.037 0.066
C 0.820 0.200 0.710
O -0.503 -0.302 0.910
H 0.127 -1.023 -0.984
H 0.711 -1.987 0.468
H 1.460 0.148 1.580
H 0.876 1.108 0.127
F -2.166 1.823 -1.996
F -1.709 1.070 -0.881

17
C/C=C/P and CS, energy gained on contact 12.7 kJ/mol
C 2.054 -0.223 1.153
C 1.068 -1.106 0.457
C 0.737 -0.996 -0.834
P -0.334 -2.136 -1.753
H 2.883 -0.808 1.553
H 1.586 0.292 1.993
H 2.454 0.528 0.474
H 0.602 -1.884 1.055
H 1.208 -0.219 -1.429
H -1.435 -1.267 -1.946
H -0.910 -2.780 -0.634
C -1.939 1.364 0.021
S -0.371 2.262 -0.084
H -2.502 1.663 0.899
H -1.674 0.314 0.106
H -2.533 1.508 -0.876
H -0.894 3.490 -0.154